Computed electron affinities of radicals (gas phase, 298.15 K, ±0.5 kcal/mol)

{"radical": "[O]CCc1nscc1F", "anion": "[O-]CCc1nscc1F", "electron_affinity_kcal_per_mol": 49.9}
{"radical": "[O]CCc1noc(O)n1", "anion": "[O-]CCc1noc(O)n1", "electron_affinity_kcal_per_mol": 50.6}
{"radical": "[O]CCn1cccn1", "anion": "[O-]CCn1cccn1", "electron_affinity_kcal_per_mol": 55.9}
{"radical": "[O]c1nccn1CCO", "anion": "[O-]c1nccn1CCO", "electron_affinity_kcal_per_mol": 56.8}
{"radical": "[O]CCn1ccnc1", "anion": "[O-]CCn1ccnc1", "electron_affinity_kcal_per_mol": 58.4}
{"radical": "[O]CCc1onnc1F", "anion": "[O-]CCc1onnc1F", "electron_affinity_kcal_per_mol": 58.8}
{"radical": "[O]c1nc(CCO)no1", "anion": "[O-]c1nc(CCO)no1", "electron_affinity_kcal_per_mol": 86.0}